## Computed enthalpies of homolysis (isolated molecules, 298.15 K, ±3 kJ/mol)

### CC(=O)CC(=O)C(=O)c1ccc(C#N)cc1

| bond | radicals formed | enthalpy of homolysis (kJ/mol) |
| --- | --- | --- |
| C-C | methyl radical ([CH3]) + N#Cc1ccc(C(=O)C(=O)C[C]=O)cc1 | 363.3 |
| C-C | acetyl radical (C[C]=O) + [CH2]C(=O)C(=O)c1ccc(C#N)cc1 | 322.9 |
| C-C | [CH2]C(C)=O + N#Cc1ccc(C(=O)[C]=O)cc1 | 322.5 |
| C-C | CC(=O)C[C]=O + N#Cc1ccc([C]=O)cc1 | 314.3 |
| C-C | CC(=O)CC(=O)[C]=O + N#Cc1cc[c]cc1 | 401.5 |
| C-C | CC(=O)CC(=O)C(=O)c1cc[c]cc1 + [C]#N | 555.5 |
| C-H | [CH2]C(=O)CC(=O)C(=O)c1ccc(C#N)cc1 + hydrogen atom ([H]) | 403.9 |
| C-H | CC(=O)[CH]C(=O)C(=O)c1ccc(C#N)cc1 + hydrogen atom ([H]) | 391.5 |
| C-H | CC(=O)CC(=O)C(=O)c1[c]cc(C#N)cc1 + hydrogen atom ([H]) | 475.2 |
| C-H | CC(=O)CC(=O)C(=O)c1c[c]c(C#N)cc1 + hydrogen atom ([H]) | 479.8 |

### O=C(O)c1ncc(Cc2ccccc2)cn1

| bond | radicals formed | enthalpy of homolysis (kJ/mol) |
| --- | --- | --- |
| C-O | O=[C]c1ncc(Cc2ccccc2)cn1 + hydroxyl radical ([OH]) | 460.8 |
| C-C | O=[C]O + [c]1ncc(Cc2ccccc2)cn1 | 416.4 |
| C-C | O=C(O)c1nc[c]cn1 + benzyl radical ([CH2]c1ccccc1) | 393.1 |
| C-C | [CH2]c1cnc(C(=O)O)nc1 + phenyl radical ([c]1ccccc1) | 380.2 |
| O-H | [O]C(=O)c1ncc(Cc2ccccc2)cn1 + hydrogen atom ([H]) | 460.9 |
| C-H | O=C(O)c1n[c]c(Cc2ccccc2)cn1 + hydrogen atom ([H]) | 448.9 |
| C-H | O=C(O)c1ncc([CH]c2ccccc2)cn1 + hydrogen atom ([H]) | 347.1 |
| C-H | O=C(O)c1ncc(Cc2[c]cccc2)cn1 + hydrogen atom ([H]) | 472.0 |
| C-H | O=C(O)c1ncc(Cc2c[c]ccc2)cn1 + hydrogen atom ([H]) | 472.6 |
| C-H | O=C(O)c1ncc(Cc2cc[c]cc2)cn1 + hydrogen atom ([H]) | 473.8 |

### C=CCC(O)C(=O)CC(F)F

| bond | radicals formed | enthalpy of homolysis (kJ/mol) |
| --- | --- | --- |
| C-C | vinyl radical ([CH]=C) + [CH2]C(O)C(=O)CC(F)F | 426.3 |
| C-C | allyl radical ([CH2]C=C) + O=C([CH]O)CC(F)F | 239.9 |
| C-O | C=CC[CH]C(=O)CC(F)F + hydroxyl radical ([OH]) | 374.0 |
| C-C | C=CC[CH]O + O=[C]CC(F)F | 345.8 |
| C-C | C=CCC(O)[C]=O + [CH2]C(F)F | 367.5 |
| C-C | [CH2]C(=O)C(O)CC=C + F[CH]F | 372.9 |
| C-F | C=CCC(O)C(=O)C[CH]F + fluorine atom ([F]) | 506.6 |
| C-H | [CH]=CCC(O)C(=O)CC(F)F + hydrogen atom ([H]) | 463.8 |
| C-H | C=[C]CC(O)C(=O)CC(F)F + hydrogen atom ([H]) | 457.4 |
| C-H | C=C[CH]C(O)C(=O)CC(F)F + hydrogen atom ([H]) | 365.6 |
| C-H | C=CC[C](O)C(=O)CC(F)F + hydrogen atom ([H]) | 329.4 |
| O-H | C=CCC([O])C(=O)CC(F)F + hydrogen atom ([H]) | 455.0 |
| C-H | C=CCC(O)C(=O)[CH]C(F)F + hydrogen atom ([H]) | 404.8 |
| C-H | C=CCC(O)C(=O)C[C](F)F + hydrogen atom ([H]) | 431.1 |